Reaction enthalpies from bond strengths (computed, gas phase, 298.15 K, bond dissociation enthalpies in kcal/mol, ±0.5 kcal/mol):

N=C(N)CCF + OO (hydrogen peroxide) → OCF + N=C(N)CO
Broken: C-C in N=C(N)CCF 85.4, O-O in OO (hydrogen peroxide) 50.1
Formed: C-O in OCF 103.1, C-O in N=C(N)CO 89.0
ΔH = 135.5 - 192.1 = -56.6 kcal/mol

COC(=O)c1cnc(OC(C)=O)nc1 + C (methane) → COC(C)=O (methyl acetate) + COC(=O)c1cncnc1
Broken: O-C in COC(=O)c1cnc(OC(C)=O)nc1 101.3, C-H in C (methane) 104.7
Formed: O-C in COC(C)=O (methyl acetate) 87.2, C-H in COC(=O)c1cncnc1 109.2
ΔH = 206.0 - 196.4 = 9.6 kcal/mol

NC(=O)CC(=O)NCC=O + CCl (chloromethane) → CCC(=O)NCC=O + NC(=O)Cl
Broken: C-C in NC(=O)CC(=O)NCC=O 85.6, C-Cl in CCl (chloromethane) 83.6
Formed: C-C in CCC(=O)NCC=O 86.3, C-Cl in NC(=O)Cl 84.4
ΔH = 169.2 - 170.7 = -1.5 kcal/mol

CSCC(C)C[N+](=O)[O-] + [H][H] (hydrogen) → CC(C)C[N+](=O)[O-] + CS (methanethiol)
Broken: C-S in CSCC(C)C[N+](=O)[O-] 73.7, H-H in [H][H] (hydrogen) 104.1
Formed: C-H in CC(C)C[N+](=O)[O-] 102.1, S-H in CS (methanethiol) 86.1
ΔH = 177.8 - 188.2 = -10.4 kcal/mol